## Calculated electron affinities of radicals (gas phase, 298.15 K, ±0.6 kcal/mol)

radical: anion; electron affinity (kcal/mol)
- C=CC(CO)[N]C=CCl: C=CC(CO)[N-]C=CCl; 45.8
- [CH2]C(=O)Nc1nc(C(F)(F)F)c[nH]1: [CH2-]C(=O)Nc1nc(C(F)(F)F)c[nH]1; 59.3
- C=CC(C[O])NC=CCl: C=CC(C[O-])NC=CCl; 60.9
- CC(=O)[N]c1nc(C(F)(F)F)c[nH]1: CC(=O)[N-]c1nc(C(F)(F)F)c[nH]1; 76.2
- CC(=O)NC1=NC(C(F)(F)F)=C[N]1: CC(=O)Nc1nc(C(F)(F)F)c[n-]1; 76.5